Computed conformers (isolated molecules, atoms numbered as in the SMILES, hydrogens last, from a machine-learned potential, ±0.1 kcal/mol)

**C=CCCCCc1ccc(C)cc1**

{"conformer": "1", "shape": "C1-C2-C3-C4 -117°; C2-C3-C4-C5 -179°; C3-C4-C5-C6 -179°; C4-C5-C6-C7 -63°; C5-C6-C7-C8 -76°", "energy_above_the_lowest_kcal_per_mol": 0.00}
{"conformer": "2", "shape": "C1-C2-C3-C4 119°; C2-C3-C4-C5 -65°; C3-C4-C5-C6 -179°; C4-C5-C6-C7 -63°; C5-C6-C7-C8 106°", "energy_above_the_lowest_kcal_per_mol": 0.03}
{"conformer": "3", "shape": "C1-C2-C3-C4 121°; C2-C3-C4-C5 -58°; C3-C4-C5-C6 -61°; C4-C5-C6-C7 -59°; C5-C6-C7-C8 111°", "energy_above_the_lowest_kcal_per_mol": 0.06}
{"conformer": "4", "shape": "C1-C2-C3-C4 -120°; C2-C3-C4-C5 64°; C3-C4-C5-C6 179°; C4-C5-C6-C7 -63°; C5-C6-C7-C8 -73°", "energy_above_the_lowest_kcal_per_mol": 0.08}
{"conformer": "5", "shape": "C1-C2-C3-C4 119°; C2-C3-C4-C5 177°; C3-C4-C5-C6 -180°; C4-C5-C6-C7 -64°; C5-C6-C7-C8 -74°", "energy_above_the_lowest_kcal_per_mol": 0.09}

**C=CCCCCc1ccc(OC)cc1**

{"conformer": "1", "shape": "C1-C2-C3-C4 123°; C2-C3-C4-C5 -57°; C3-C4-C5-C6 -60°; C4-C5-C6-C7 -58°; C5-C6-C7-C8 -65°", "energy_above_the_lowest_kcal_per_mol": 0.00}
{"conformer": "2", "shape": "C1-C2-C3-C4 120°; C2-C3-C4-C5 177°; C3-C4-C5-C6 -179°; C4-C5-C6-C7 -64°; C5-C6-C7-C8 105°", "energy_above_the_lowest_kcal_per_mol": 0.03}
{"conformer": "3", "shape": "C1-C2-C3-C4 120°; C2-C3-C4-C5 -65°; C3-C4-C5-C6 -179°; C4-C5-C6-C7 -63°; C5-C6-C7-C8 106°", "energy_above_the_lowest_kcal_per_mol": 0.05}
{"conformer": "4", "shape": "C1-C2-C3-C4 -118°; C2-C3-C4-C5 -177°; C3-C4-C5-C6 -179°; C4-C5-C6-C7 -179°; C5-C6-C7-C8 100°", "energy_above_the_lowest_kcal_per_mol": 0.14}
{"conformer": "5", "shape": "C1-C2-C3-C4 -120°; C2-C3-C4-C5 65°; C3-C4-C5-C6 179°; C4-C5-C6-C7 -64°; C5-C6-C7-C8 107°", "energy_above_the_lowest_kcal_per_mol": 0.15}